## Calculated heats of reaction (isolated molecules, 298.15 K, ±0.9 kcal/mol)

reaction: type | ΔH (kcal/mol)
N#CCc1ncccc1-c1ccccc1 + O[N+](=O)[O-] (nitric acid) ⇌ N#CCc1ncc([N+](=O)[O-])cc1-c1ccccc1 + O (water): nitration of the aromatic ring with nitric acid | -27.4
N#CCc1ncccc1-c1ccccc1 + ClCl (chlorine) ⇌ N#CC(Cl)c1ncccc1-c1ccccc1 + Cl (hydrogen chloride): chlorination of a saturated carbon | -21.8